Computed bonds broken and formed (isolated molecules, 298.15 K, bond dissociation enthalpies in kcal/mol, machine-learned potential, ±0.5 kcal/mol)

CSCC(C)CC(C)=O + Cl (hydrogen chloride) -> CSCC(C)Cl + CC(C)=O (acetone): ΔH 6.0 kcal/mol
  broken: C-C in CSCC(C)CC(C)=O 83.2, Cl-H in Cl (hydrogen chloride) 103.0
  formed: C-Cl in CSCC(C)Cl 83.8, C-H in CC(C)=O (acetone) 96.4